## Enthalpies of isomers, computed (gas phase, 298.15 K)

### C14H11ClS (±0.7 kcal/mol)

isomer	ΔH relative to the lowest isomer listed (kcal/mol)
S/C=C/c1cccc(-c2ccc(Cl)cc2)c1	0.1
Sc1cccc(/C=C/c2ccc(Cl)cc2)c1	0.0

### C10H9N3O2 (±0.2 kcal/mol)

isomer	ΔH relative to the lowest isomer listed (kcal/mol)
CC(=O)/C(=C\c1ccoc1)n1cnnc1	4.5
CC(=O)/C(=C/c1ccoc1)n1cnnc1	0.0

### C12H12F5N (±0.3 kcal/mol)

isomer	ΔH relative to the lowest isomer listed (kcal/mol)
CN(/C=C\C(F)F)Cc1ccc(C(F)(F)F)cc1	4.6
CN(/C=C/C(F)F)Cc1ccc(C(F)(F)F)cc1	0.0